**Geometry, computed (isolated molecules, Å, at the energy minimum)**

13
C3H7ClFP
H -0.7852 1.9655 -1.0877
C -0.6612 0.8858 -1.1609
H 0.2935 0.6645 -1.6355
H 1.0185 0.2962 2.1763
H -0.0917 -2.1277 1.0499
H 1.6663 0.5665 0.5422
P -0.7665 0.1847 0.5279
H 0.7606 1.8437 1.3796
Cl -1.5009 -2.3714 -0.7944
C 0.8334 0.7695 1.2130
H -1.4709 0.4910 -1.7708
F 0.9367 -1.6177 -0.5783
C -0.2326 -1.5506 0.1387
SMILES: CP(C)[C@H](F)Cl